Conformers of COC(=O)C/C=N/CBr, calculated (isolated molecules, atoms numbered as in the SMILES, hydrogens last, ±0.4 kJ/mol)

conformer: shape | energy above the lowest (kJ/mol)
1: C1-O2-C3-O4 0°; O2-C3-C5-C6 172°; C3-C5-C6-N7 -128°; C6-N7-C8-Br9 112° | 0.0
2: C1-O2-C3-O4 0°; O2-C3-C5-C6 168°; C3-C5-C6-N7 -134°; C6-N7-C8-Br9 -115° | 1.3
3: C1-O2-C3-O4 0°; O2-C3-C5-C6 23°; C3-C5-C6-N7 120°; C6-N7-C8-Br9 -111° | 4.2
4: C1-O2-C3-O4 1°; O2-C3-C5-C6 18°; C3-C5-C6-N7 118°; C6-N7-C8-Br9 112° | 4.4